## Reaction thermochemistry, calculated (gas phase, 298.15 K, from a machine-learned potential, ±3 kJ/mol)

reaction	ΔH (kJ/mol)	Gibbs energy of reaction (kJ/mol)
O=CCCC(=O)[N+](=O)[O-] + OO -> O=C(O)CCC(=O)[N+](=O)[O-] + O	-370	-365
O=CCCC(=O)[N+](=O)[O-] + C -> CC(=O)[N+](=O)[O-] + CCC=O	10	-1
O=CCCC(=O)[N+](=O)[O-] + O -> O=CCCC(=O)O + O=[NH+][O-]	-43	-46
O=CCCC(=O)[N+](=O)[O-] + C -> CC=O + CCC(=O)[N+](=O)[O-]	9	-1
Cc1ccccc1C + ClCl -> Cc1ccc(Cl)cc1C + Cl	-124	-124
Cc1ccccc1C + ClCl -> Cc1cccc(Cl)c1C + Cl	-122	-122
Cc1ccccc1C + O[N+](=O)[O-] -> Cc1ccc([N+](=O)[O-])cc1C + O	-132	-128
Cc1ccccc1C + O[N+](=O)[O-] -> Cc1cccc([N+](=O)[O-])c1C + O	-117	-112
N#Cc1csc(F)n1 + C -> C#N + Cc1csc(F)n1	12	9
N#Cc1csc(F)n1 + O -> NC(=O)c1csc(F)n1	-104	-57
N#Cc1csc(F)n1 + O[N+](=O)[O-] -> N#Cc1nc(F)sc1[N+](=O)[O-] + O	-77	-71
N#Cc1csc(F)n1 + ClCl -> N#Cc1nc(F)sc1Cl + Cl	-96	-95